Calculated positions (Å), a relaxed molecule. Atoms in the order of the SMILES, hydrogens last

C[S@@](=O)C[C@@](O)(C#N)CO

atom  x (Å)   y (Å)   z (Å)
C1    -1.434  1.298   -1.912
S2    -0.863  1.866   -0.312
O3    -1.903  1.442   0.678
C4    0.561   0.757   -0.073
C5    0.235   -0.617  0.526
O6    -0.449  -0.506  1.745
C7    -0.509  -1.462  -0.437
N8    -1.043  -2.144  -1.205
C9    1.541   -1.355  0.859
O10   2.281   -0.637  1.811
H11   -2.311  1.900   -2.136
H12   -1.696  0.245   -1.877
H13   -0.657  1.492   -2.650
H14   1.215   1.262   0.635
H15   1.077   0.667   -1.030
H16   -1.179  0.128   1.608
H17   2.156   -1.456  -0.032
H18   1.269   -2.351  1.220
H19   1.710   -0.531  2.578

Bonds of each atom but hydrogen, with their lengths:
C1: S2 1.791, H11 1.087, H12 1.086, H13 1.089
S2: C1 1.791, O3 1.497, C4 1.821
O3: S2 1.497
C4: S2 1.821, C5 1.534, H14 1.088, H15 1.091
C5: C4 1.534, O6 1.402, C7 1.482, C9 1.537
O6: C5 1.402, H16 0.977
C7: C5 1.482, N8 1.158
N8: C7 1.158
C9: C5 1.537, O10 1.403, H17 1.087, H18 1.094
O10: C9 1.403, H19 0.962

Double bond: S2=O3
Triple bond: C7#N8

Angles: C1–S2–O3 106°, C1–S2–C4 100°, O3–S2–C4 106°, S2–C4–C5 116°, C4–C5–O6 112°, C4–C5–C7 111°, C4–C5–C9 110°, O6–C5–C7 111°, O6–C5–C9 105°, C7–C5–C9 107°, C5–C7–N8 177°, C5–C9–O10 110°